Conformers (calculated, gas phase, atoms numbered as in the SMILES, hydrogens last, ±0.4 kJ/mol)

CC(=O)Nc1cc(S)co1

{"conformer": "1", "shape": "C1-C2-N4-C5 -178°; C2-N4-C5-C6 -2°; C6-C7-S8-H16 66°", "energy_above_the_lowest_kj_per_mol": 0.00}
{"conformer": "2", "shape": "C1-C2-N4-C5 179°; C2-N4-C5-C6 1°; C6-C7-S8-H16 -179°", "energy_above_the_lowest_kj_per_mol": 4.70}
{"conformer": "3", "shape": "C1-C2-N4-C5 1°; C2-N4-C5-C6 -11°; C6-C7-S8-H16 73°", "energy_above_the_lowest_kj_per_mol": 9.79}
{"conformer": "4", "shape": "C1-C2-N4-C5 0°; C2-N4-C5-C6 -2°; C6-C7-S8-H16 180°", "energy_above_the_lowest_kj_per_mol": 14.70}

O=C(O)[C@H]1CCC=C1F

{"conformer": "1", "shape": "O1-C2-O3-H10 0°; O1-C2-C4-C5 -81°", "energy_above_the_lowest_kj_per_mol": 0.00}
{"conformer": "2", "shape": "O1-C2-O3-H10 -175°; O1-C2-C4-C5 15°", "energy_above_the_lowest_kj_per_mol": 10.19}
{"conformer": "3", "shape": "O1-C2-O3-H10 -174°; O1-C2-C4-C5 19°", "energy_above_the_lowest_kj_per_mol": 11.84}
{"conformer": "4", "shape": "O1-C2-O3-H10 -179°; O1-C2-C4-C5 -89°", "energy_above_the_lowest_kj_per_mol": 21.92}

CC(C)[C@H](N)C(=O)NCCl

{"conformer": "1", "shape": "C1-C2-C4-N5 61°; C2-C4-N5-H19 79°; C2-C4-C6-O7 -37°; C4-C6-N8-C9 -175°; C6-N8-C9-Cl10 90°; hydrogen bond N8-H···N5 2.12 Å", "energy_above_the_lowest_kj_per_mol": 0.00}
{"conformer": "2", "shape": "C1-C2-C4-N5 58°; C2-C4-N5-H19 154°; C2-C4-C6-O7 -67°; C4-C6-N8-C9 -170°; C6-N8-C9-Cl10 88°", "energy_above_the_lowest_kj_per_mol": 0.74}
{"conformer": "3", "shape": "C1-C2-C4-N5 -62°; C2-C4-N5-H19 172°; C2-C4-C6-O7 -94°; C4-C6-N8-C9 174°; C6-N8-C9-Cl10 -89°", "energy_above_the_lowest_kj_per_mol": 3.96}
{"conformer": "4", "shape": "C1-C2-C4-N5 73°; C2-C4-N5-H19 -40°; C2-C4-C6-O7 -40°; C4-C6-N8-C9 -175°; C6-N8-C9-Cl10 92°; hydrogen bond N8-H···N5 2.10 Å", "energy_above_the_lowest_kj_per_mol": 6.67}
{"conformer": "5", "shape": "C1-C2-C4-N5 73°; C2-C4-N5-H19 -34°; C2-C4-C6-O7 -46°; C4-C6-N8-C9 -174°; C6-N8-C9-Cl10 91°; hydrogen bond N8-H···N5 2.09 Å", "energy_above_the_lowest_kj_per_mol": 6.71}

C[C@H]1CC[C@H](/C=N/O)S1

{"conformer": "1", "shape": "C4-C5-C6-N7 126°; C6-N7-O8-H20 -179°", "energy_above_the_lowest_kj_per_mol": 0.00}
{"conformer": "2", "shape": "C4-C5-C6-N7 125°; C6-N7-O8-H20 -179°", "energy_above_the_lowest_kj_per_mol": 3.61}
{"conformer": "3", "shape": "C4-C5-C6-N7 7°; C6-N7-O8-H20 -180°", "energy_above_the_lowest_kj_per_mol": 4.34}
{"conformer": "4", "shape": "C4-C5-C6-N7 6°; C6-N7-O8-H20 180°", "energy_above_the_lowest_kj_per_mol": 6.83}

C[C@H]1CC[C@H](/C=N\O)S1

{"conformer": "1", "shape": "C4-C5-C6-N7 98°; C6-N7-O8-H20 178°", "energy_above_the_lowest_kj_per_mol": 0.00}
{"conformer": "2", "shape": "C4-C5-C6-N7 82°; C6-N7-O8-H20 177°", "energy_above_the_lowest_kj_per_mol": 2.14}
{"conformer": "3", "shape": "C4-C5-C6-N7 154°; C6-N7-O8-H20 180°", "energy_above_the_lowest_kj_per_mol": 3.44}
{"conformer": "4", "shape": "C4-C5-C6-N7 -59°; C6-N7-O8-H20 -177°", "energy_above_the_lowest_kj_per_mol": 12.01}
{"conformer": "5", "shape": "C4-C5-C6-N7 11°; C6-N7-O8-H20 180°", "energy_above_the_lowest_kj_per_mol": 16.41}

C[C@H]1CC[C@@H](/C=N/O)S1

{"conformer": "1", "shape": "C4-C5-C6-N7 -125°; C6-N7-O8-H20 179°", "energy_above_the_lowest_kj_per_mol": 0.00}
{"conformer": "2", "shape": "C4-C5-C6-N7 -127°; C6-N7-O8-H20 179°", "energy_above_the_lowest_kj_per_mol": 0.36}
{"conformer": "3", "shape": "C4-C5-C6-N7 -6°; C6-N7-O8-H20 -180°", "energy_above_the_lowest_kj_per_mol": 1.89}
{"conformer": "4", "shape": "C4-C5-C6-N7 -6°; C6-N7-O8-H20 180°", "energy_above_the_lowest_kj_per_mol": 6.77}